Distorted molecules: computed positions (Å), relaxed positions (Å), forces (eV/Å, ±0.009) and work on the way back, half of force times distance (eV); atoms in the order of the SMILES, hydrogens last

**C=C[C@H](OC/C=C\N)OC(C)=O**

atom  x (Å)   y (Å)   z (Å)   x0 (Å)  y0 (Å)  z0 (Å)  Fx (eV/Å)  Fy (eV/Å)  Fz (eV/Å)  work (eV)
C1    2.733   -0.591  -1.802  2.733   -0.591  -1.802  0.015      0.030      -0.019     0.000
C2    1.947   0.381   -1.353  1.947   0.381   -1.353  -0.004     -0.036     0.003      0.000
C3    0.622   0.137   -0.703  0.622   0.137   -0.703  0.004      0.016      0.014      0.000
O4    0.205   -1.159  -0.885  0.205   -1.159  -0.885  -0.027     0.003      0.000      0.000
C5    -0.488  -1.752  0.238   -0.488  -1.752  0.238   0.178      -0.181     -0.098     0.000
C6    0.391   -1.943  1.423   0.391   -1.943  1.423   2.659      -2.596     -0.234     0.000
C7    0.283   -1.267  2.580   0.283   -1.267  2.580   0.249      -0.211     0.044      0.000
N8    -0.653  -0.306  2.904   -0.653  -0.306  2.904   -0.057     0.012      -0.043     0.000
O9    -0.292  1.060   -1.367  -0.292  1.060   -1.367  -0.021     0.017      -0.002     0.000
C10   -1.327  1.539   -0.668  -1.327  1.539   -0.668  0.033      -0.013     -0.057     0.000
C11   -2.175  2.442   -1.511  -2.175  2.442   -1.511  0.015      0.036      -0.001     0.000
O12   -1.558  1.270   0.488   -1.558  1.270   0.488   -0.013     -0.004     0.059      0.000
H13   2.427   -1.624  -1.733  2.427   -1.624  -1.733  -0.003     -0.014     0.008      0.000
H14   3.689   -0.364  -2.250  3.689   -0.364  -2.250  -0.012     -0.009     0.011      0.000
H15   2.243   1.420   -1.420  2.243   1.420   -1.420  0.001      0.015      -0.001     0.000
H16   0.643   0.406   0.355   0.643   0.406   0.355   0.004      -0.005     -0.006     0.000
H17   -0.821  -2.711  -0.154  -0.821  -2.711  -0.154  -0.010     0.027      0.007      0.000
H18   -1.369  -1.158  0.478   -1.369  -1.158  0.478   0.013      0.015      0.051      0.000
H19   1.319   -2.844  1.340   1.165   -2.694  1.354   -2.985     2.907      0.281      0.450
H20   0.958   -1.519  3.390   0.958   -1.519  3.390   -0.030     0.019      -0.020     0.000
H21   -1.072  0.203   2.140   -1.072  0.203   2.140   -0.007     0.008      0.000      0.000
H22   -0.403  0.286   3.675   -0.403  0.286   3.675   0.015      -0.001     0.008      0.000
H23   -2.733  1.834   -2.219  -2.733  1.834   -2.219  -0.007     -0.019     -0.018     0.000
H24   -1.550  3.125   -2.080  -1.550  3.125   -2.080  -0.010     -0.013     0.013      0.000
H25   -2.866  2.986   -0.877  -2.866  2.986   -0.877  0.000      -0.001     0.000      0.000

Sum of the work: 0.450 eV. Energy above the relaxed shape: 0.553 eV

**C=C(C)[C@H](C#N)CN**

atom  x (Å)   y (Å)   z (Å)   x0 (Å)  y0 (Å)  z0 (Å)  Fx (eV/Å)  Fy (eV/Å)  Fz (eV/Å)  work (eV)
C1    -1.976  0.351   -0.479  -1.962  0.332   -0.489  0.611      -1.183     -0.434     0.018
C2    -0.912  0.170   0.309   -0.886  0.196   0.286   0.015      0.612      -0.360     0.012
C3    -0.541  1.140   1.382   -0.553  1.151   1.392   -1.125     0.554      1.408      0.017
C4    0.064   -0.957  0.062   0.085   -0.942  0.036   0.243      1.453      -1.797     0.037
C5    0.401   -1.620  1.256   0.403   -1.643  1.285   1.282      -2.869     5.023      0.107
N6    0.680   -2.173  2.277   0.675   -2.176  2.274   -0.845     1.800      -3.270     0.004
C7    1.366   -0.429  -0.616  1.386   -0.454  -0.621  -0.093     -0.883     -0.579     0.012
N8    1.074   0.054   -1.976  1.076   0.060   -1.945  -1.820     -0.184     1.855      0.026
H9    -2.640  1.171   -0.361  -2.649  1.155   -0.344  -0.387     0.524      0.104      -0.002
H10   -2.165  -0.370  -1.279  -2.181  -0.373  -1.278  -0.115     0.311      0.280      0.001
H11   0.415   1.639   1.244   0.415   1.627   1.227   0.151      -0.160     -0.185     0.003
H12   -0.491  0.597   2.358   -0.491  0.629   2.348   0.051      0.491      -0.614     0.011
H13   -1.313  1.960   1.497   -1.307  1.929   1.468   0.784      -1.017     -0.228     0.021
H14   -0.336  -1.662  -0.645  -0.375  -1.656  -0.646  -0.425     -0.358     -0.252     0.007
H15   2.050   -1.274  -0.716  2.058   -1.305  -0.727  -0.057     0.023      0.107      -0.001
H16   1.842   0.287   0.033   1.873   0.267   0.046   0.174      0.455      0.285      0.000
H17   0.509   0.893   -1.840  0.509   0.894   -1.880  0.219      -0.126     -0.544     0.011
H18   1.914   0.292   -2.414  1.924   0.308   -2.435  1.339      0.558      -0.798     0.020

Sum of the work: 0.303 eV. Energy above the relaxed shape: 0.303 eV

**CS(=O)(=O)[C@H]1CC[C@H]1C1CCC1**

atom  x (Å)   y (Å)   z (Å)   x0 (Å)  y0 (Å)  z0 (Å)  Fx (eV/Å)  Fy (eV/Å)  Fz (eV/Å)  work (eV)
C1    -0.645  -2.968  1.996   -0.645  -2.968  1.996   0.726      -0.390     0.710      0.000
S2    -0.374  -1.907  0.654   -0.506  -1.886  0.604   -10.487    2.636      -0.816     0.740
O3    -1.828  -1.671  0.087   -1.828  -1.671  0.087   4.628      -0.696     1.968      0.000
O4    0.517   -2.413  -0.258  0.517   -2.413  -0.258  3.932      -1.792     -2.519     0.000
C5    0.067   -0.375  1.330   0.067   -0.375  1.330   0.785      0.311      0.537      0.000
C6    1.551   -0.431  1.767   1.551   -0.431  1.767   0.235      0.369      0.209      0.000
C7    1.939   0.304   0.467   1.939   0.304   0.467   0.008      0.010      0.012      0.000
C8    0.460   0.722   0.290   0.460   0.722   0.290   0.007      -0.105     -0.123     0.000
C9    -0.133  0.770   -1.092  -0.133  0.770   -1.092  -0.056     -0.039     -0.018     0.000
C10   -1.581  1.276   -1.278  -1.581  1.276   -1.278  0.002      -0.054     -0.020     0.000
C11   -1.110  2.020   -2.546  -1.110  2.020   -2.546  0.014      0.011      0.001      0.000
C12   0.336   1.925   -2.011  0.336   1.925   -2.011  0.026      -0.006     0.004      0.000
H13   -1.381  -2.568  2.687   -1.381  -2.568  2.687   0.063      0.138      -0.168     0.000
H14   -0.985  -3.918  1.591   -0.985  -3.918  1.591   0.034      0.085      -0.124     0.000
H15   0.326   -3.086  2.468   0.326   -3.086  2.468   0.000      -0.290     0.364      0.000
H16   -0.683  -0.103  2.072   -0.683  -0.103  2.072   -0.009     -0.196     -0.118     0.000
H17   1.983   -1.417  1.924   1.983   -1.417  1.924   0.017      0.002      0.028      0.000
H18   1.707   0.177   2.656   1.707   0.177   2.656   0.064      -0.015     0.005      0.000
H19   2.673   1.101   0.543   2.673   1.101   0.543   0.008      -0.011     -0.006     0.000
H20   2.235   -0.402  -0.307  2.235   -0.402  -0.307  0.020      0.013      -0.018     0.000
H21   0.288   1.685   0.780   0.288   1.685   0.780   -0.015     -0.046     0.043      0.000
H22   -0.002  -0.186  -1.600  -0.002  -0.186  -1.600  -0.034     0.016      0.017      0.000
H23   -2.360  0.525   -1.370  -2.360  0.525   -1.370  0.033      -0.003     0.027      0.000
H24   -1.848  1.978   -0.486  -1.848  1.978   -0.486  0.002      0.014      0.006      0.000
H25   -1.514  3.011   -2.736  -1.514  3.011   -2.736  0.002      0.011      -0.011     0.000
H26   -1.241  1.406   -3.435  -1.241  1.406   -3.435  -0.003     -0.003     0.005      0.000
H27   0.596   2.805   -1.421  0.596   2.805   -1.421  0.002      0.022      -0.001     0.000
H28   1.138   1.721   -2.718  1.138   1.721   -2.718  -0.003     0.009      0.007      0.000

Sum of the work: 0.740 eV. Energy above the relaxed shape: 0.811 eV

**CC(=O)O[C@H]1C=CCC[C@H]1c1cccs1**

atom  x (Å)   y (Å)   z (Å)   x0 (Å)  y0 (Å)  z0 (Å)  Fx (eV/Å)  Fy (eV/Å)  Fz (eV/Å)  work (eV)
C1    -1.968  2.216   1.740   -1.958  2.216   1.721   2.666      1.306      -1.062     0.023
C2    -0.849  2.057   0.693   -0.876  2.033   0.702   -2.024     0.689      0.978      0.023
O3    -0.758  2.678   -0.332  -0.761  2.663   -0.316  0.211      0.070      -0.089     -0.002
O4    -0.078  1.093   1.116   -0.028  1.053   1.091   2.249      -1.587     -0.624     0.096
C5    1.038   0.707   0.192   1.047   0.715   0.185   -0.271     -0.761     0.642      -0.007
C6    2.283   0.656   1.035   2.304   0.657   0.995   1.844      -2.246     0.018      0.018
C7    2.984   -0.536  1.329   2.910   -0.486  1.322   -3.552     1.954      -0.641     0.183
C8    2.411   -1.919  1.018   2.380   -1.837  0.947   -1.773     4.596      -4.711     0.383
C9    0.876   -1.753  0.502   0.929   -1.769  0.489   2.216      -2.933     0.007      0.082
C10   0.697   -0.692  -0.479  0.743   -0.622  -0.503  3.034      3.812      -2.774     0.236
C11   -0.556  -0.525  -1.238  -0.593  -0.626  -1.180  -1.642     -2.633     4.461      0.293
C12   -0.871  -0.288  -2.477  -0.864  -0.304  -2.483  -0.472     0.713      -3.777     0.004
C13   -2.261  -0.456  -2.835  -2.246  -0.385  -2.807  0.047      0.286      2.257      0.042
C14   -2.994  -0.791  -1.674  -3.006  -0.773  -1.742  -1.184     0.316      -3.751     0.137
S15   -2.087  -1.074  -0.326  -2.046  -1.035  -0.348  2.143      0.709      0.149      0.056
H16   -2.515  3.033   1.421   -2.591  3.046   1.429   -1.417     1.486      -0.421     0.062
H17   -1.575  2.403   2.713   -1.518  2.398   2.699   0.470      0.073      0.638      0.009
H18   -2.512  1.356   1.760   -2.545  1.302   1.784   -1.599     -2.337     0.004      0.090
H19   1.077   1.510   -0.539  1.103   1.504   -0.562  0.094      -0.195     -0.121     0.003
H20   2.715   1.639   1.260   2.717   1.605   1.318   -0.088     -0.555     0.231      0.016
H21   3.823   -0.506  1.957   3.833   -0.450  1.887   1.249      0.278      0.513      -0.004
H22   2.454   -2.558  1.771   2.479   -2.514  1.797   0.233      -2.682     3.371      -0.012
H23   2.971   -2.289  0.164   3.003   -2.260  0.151   0.180      -0.399     -0.047     -0.003
H24   0.631   -2.718  -0.011  0.625   -2.710  0.032   -0.185     0.579      0.847      0.021
H25   0.303   -1.577  1.373   0.280   -1.598  1.351   -0.969     -0.038     0.781      0.003
H26   1.525   -0.761  -1.365  1.495   -0.727  -1.292  -1.486     -0.032     2.070      0.097
H27   -0.123  0.023   -3.223  -0.093  -0.015  -3.182  -0.353     -0.235     0.425      0.008
H28   -2.633  -0.207  -3.821  -2.653  -0.167  -3.782  -0.233     -0.178     0.292      0.004
H29   -4.084  -0.906  -1.711  -4.071  -0.921  -1.702  0.611      -0.057     0.336      0.006

Sum of the work: 1.869 eV. Energy above the relaxed shape: 1.899 eV